Bond strengths, calculated (isolated molecules, 298.15 K, from a machine-learned potential, ±0.5 kcal/mol)

**CP(C)C1C=C(C(C)(C)C)C1**

bond  radicals formed                                  bond dissociation enthalpy (kcal/mol)
C-P   C[P]C + CC(C)(C)C1=C[CH]C1                       65.4
C-C   C[C](C)C1=CC(P(C)C)C1 + methyl radical, [CH3]    72.3
C-P   methyl radical, [CH3] + C[P]C1C=C(C(C)(C)C)C1    74.2
C-H   CP(C)[C]1C=C(C(C)(C)C)C1 + hydrogen atom, [H]    87.9
C-H   CP(C)C1[CH]C(C(C)(C)C)=C1 + hydrogen atom, [H]   91.7
C-H   [CH2]P(C)C1C=C(C(C)(C)C)C1 + hydrogen atom, [H]  97.6
C-C   CP(C)C1C=[C]C1 + tert-butyl radical, C[C](C)C    101.7
C-H   [CH2]C(C)(C)C1=CC(P(C)C)C1 + hydrogen atom, [H]  102.4
C-H   CP(C)C1[C]=C(C(C)(C)C)C1 + hydrogen atom, [H]    111.2

**CS(=O)(=O)C1=CC(C(F)(F)F)C1**

bond  radicals formed                                       bond dissociation enthalpy (kcal/mol)
C-S   methyl radical, [CH3] + O=[S](=O)C1=CC(C(F)(F)F)C1    72.7
C-S   C[S](=O)=O + FC(F)(F)C1C=[C]C1                        81.7
C-C   CS(=O)(=O)C1=C[CH]C1 + F[C](F)F                       89.9
C-H   CS(=O)(=O)C1=C[C](C(F)(F)F)C1 + hydrogen atom, [H]    93.3
C-H   CS(=O)(=O)C1=CC(C(F)(F)F)[CH]1 + hydrogen atom, [H]   94.3
C-H   [CH2]S(=O)(=O)C1=CC(C(F)(F)F)C1 + hydrogen atom, [H]  104.4
C-H   CS(=O)(=O)C1=[C]C(C(F)(F)F)C1 + hydrogen atom, [H]    115.6
C-F   CS(=O)(=O)C1=CC([C](F)F)C1 + fluorine atom, [F]       127.0

**CS(=O)(=O)C1=CCC1**

bond  radicals formed                             bond dissociation enthalpy (kcal/mol)
C-S   methyl radical, [CH3] + O=[S](=O)C1=CCC1    70.7
C-S   C[S](=O)=O + [C]1=CCC1                      81.2
C-H   CS(=O)(=O)C1=C[CH]C1 + hydrogen atom, [H]   89.4
C-H   CS(=O)(=O)C1=CC[CH]1 + hydrogen atom, [H]   92.4
C-H   [CH2]S(=O)(=O)C1=CCC1 + hydrogen atom, [H]  104.7
C-H   CS(=O)(=O)C1=[C]CC1 + hydrogen atom, [H]    112.5

**CS(=O)(=O)C1C=C(C(F)F)C1**

bond  radicals formed                                    bond dissociation enthalpy (kcal/mol)
C-S   C[S](=O)=O + FC(F)C1=C[CH]C1                       62.5
C-S   methyl radical, [CH3] + O=[S](=O)C1C=C(C(F)F)C1    72.0
C-H   CS(=O)(=O)C1C=C([C](F)F)C1 + hydrogen atom, [H]    89.8
C-H   CS(=O)(=O)C1[CH]C(C(F)F)=C1 + hydrogen atom, [H]   92.6
C-H   CS(=O)(=O)[C]1C=C(C(F)F)C1 + hydrogen atom, [H]    93.0
C-F   CS(=O)(=O)C1C=C([CH]F)C1 + fluorine atom, [F]      103.9
C-H   [CH2]S(=O)(=O)C1C=C(C(F)F)C1 + hydrogen atom, [H]  104.5
C-C   CS(=O)(=O)C1C=[C]C1 + F[CH]F                       106.4
C-H   CS(=O)(=O)C1[C]=C(C(F)F)C1 + hydrogen atom, [H]    114.5

**CS(=O)(=O)C1C=C(CC(=O)O)C1**

bond  radicals formed                                      bond dissociation enthalpy (kcal/mol)
C-S   C[S](=O)=O + O=C(O)CC1=C[CH]C1                       65.6
C-S   methyl radical, [CH3] + O=C(O)CC1=CC([S](=O)=O)C1    72.2
C-C   [CH2]C1=CC(S(C)(=O)=O)C1 + O=[C]O                    78.4
C-H   CS(=O)(=O)C1C=C([CH]C(=O)O)C1 + hydrogen atom, [H]   83.0
C-H   CS(=O)(=O)C1[CH]C(CC(=O)O)=C1 + hydrogen atom, [H]   92.3
C-H   CS(=O)(=O)[C]1C=C(CC(=O)O)C1 + hydrogen atom, [H]    93.8
C-C   CS(=O)(=O)C1C=[C]C1 + [CH2]C(=O)O                    102.1
C-H   [CH2]S(=O)(=O)C1C=C(CC(=O)O)C1 + hydrogen atom, [H]  103.8
C-O   CS(=O)(=O)C1C=C(C[C]=O)C1 + hydroxyl radical, [OH]   109.9
O-H   CS(=O)(=O)C1C=C(CC([O])=O)C1 + hydrogen atom, [H]    110.8
C-H   CS(=O)(=O)C1[C]=C(CC(=O)O)C1 + hydrogen atom, [H]    113.9

**CS(=O)(=O)C1C=C(c2ccco2)C1**

bond  radicals formed                                      bond dissociation enthalpy (kcal/mol)
C-S   C[S](=O)=O + [CH]1C=C(c2ccco2)C1                     58.1
C-S   methyl radical, [CH3] + O=[S](=O)C1C=C(c2ccco2)C1    71.4
C-H   CS(=O)(=O)[C]1C=C(c2ccco2)C1 + hydrogen atom, [H]    87.1
C-H   CS(=O)(=O)C1[CH]C(c2ccco2)=C1 + hydrogen atom, [H]   92.5
C-H   [CH2]S(=O)(=O)C1C=C(c2ccco2)C1 + hydrogen atom, [H]  104.1
C-H   CS(=O)(=O)C1[C]=C(c2ccco2)C1 + hydrogen atom, [H]    114.4
C-H   CS(=O)(=O)C1C=C(c2cc[c]o2)C1 + hydrogen atom, [H]    120.1
C-H   CS(=O)(=O)C1C=C(c2[c]cco2)C1 + hydrogen atom, [H]    120.3
C-H   CS(=O)(=O)C1C=C(c2c[c]co2)C1 + hydrogen atom, [H]    120.3
C-C   CS(=O)(=O)C1C=[C]C1 + [c]1ccco1                      130.8

**CS(=O)C1=CCC1**

bond  radicals formed                         bond dissociation enthalpy (kcal/mol)
C-S   methyl radical, [CH3] + O=[S]C1=CCC1    50.6
C-S   C[S]=O + [C]1=CCC1                      65.3
C-H   CS(=O)C1=C[CH]C1 + hydrogen atom, [H]   90.4
C-H   CS(=O)C1=CC[CH]1 + hydrogen atom, [H]   93.0
C-H   [CH2]S(=O)C1=CCC1 + hydrogen atom, [H]  102.0
C-H   CS(=O)C1=[C]CC1 + hydrogen atom, [H]    113.3

**CS(=O)C1C=C(C2CC2)C1**

bond  radicals formed                                bond dissociation enthalpy (kcal/mol)
C-S   C[S]=O + [CH]1C=C(C2CC2)C1                     46.8
C-S   methyl radical, [CH3] + O=[S]C1C=C(C2CC2)C1    54.9
C-H   CS(=O)C1[CH]C(C2CC2)=C1 + hydrogen atom, [H]   92.2
C-H   CS(=O)[C]1C=C(C2CC2)C1 + hydrogen atom, [H]    92.5
C-H   CS(=O)C1C=C([C]2CC2)C1 + hydrogen atom, [H]    96.3
C-H   [CH2]S(=O)C1C=C(C2CC2)C1 + hydrogen atom, [H]  102.1
C-H   CS(=O)C1C=C(C2[CH]C2)C1 + hydrogen atom, [H]   109.6
C-H   CS(=O)C1[C]=C(C2CC2)C1 + hydrogen atom, [H]    112.9
C-C   CS(=O)C1C=[C]C1 + [CH]1CC1                     115.8